## Electron affinities of radicals (computed, gas phase, 298.15 K, from a machine-learned potential, ±0.6 kcal/mol)

| radical | anion | electron affinity (kcal/mol) |
| --- | --- | --- |
| O=C(O)[CH]CC(=NO)c1ccncc1 | O=C(O)[CH-]CC(=NO)c1ccncc1 | 52.4 |
| [O]N=C(CCC(=O)O)c1ccncc1 | O=C(O)CCC(=N[O-])c1ccncc1 | 70.3 |
| [O]C(=O)CCC(=NO)c1ccncc1 | O=C([O-])CCC(=NO)c1ccncc1 | 87.9 |